Bond dissociation enthalpies (calculated, gas phase, 298.15 K, some bonds left out, from a machine-learned potential, ±2 kJ/mol):

**OCSCCc1ccccc1**

{"bond": "C-H", "radicals_formed": "OCSCCc1cc[c]cc1 + hydrogen atom ([H])", "bond_dissociation_enthalpy_kj_per_mol": 472}
{"bond": "C-H", "radicals_formed": "OCSCCc1c[c]ccc1 + hydrogen atom ([H])", "bond_dissociation_enthalpy_kj_per_mol": 471}
{"bond": "C-H", "radicals_formed": "OCSCCc1[c]cccc1 + hydrogen atom ([H])", "bond_dissociation_enthalpy_kj_per_mol": 471}
{"bond": "O-H", "radicals_formed": "[O]CSCCc1ccccc1 + hydrogen atom ([H])", "bond_dissociation_enthalpy_kj_per_mol": 437}
{"bond": "C-C", "radicals_formed": "[CH2]CSCO + phenyl radical ([c]1ccccc1)", "bond_dissociation_enthalpy_kj_per_mol": 428}
{"bond": "C-H", "radicals_formed": "OCS[CH]Cc1ccccc1 + hydrogen atom ([H])", "bond_dissociation_enthalpy_kj_per_mol": 397}
{"bond": "C-H", "radicals_formed": "O[CH]SCCc1ccccc1 + hydrogen atom ([H])", "bond_dissociation_enthalpy_kj_per_mol": 382}
{"bond": "C-O", "radicals_formed": "hydroxyl radical ([OH]) + [CH2]SCCc1ccccc1", "bond_dissociation_enthalpy_kj_per_mol": 371}
{"bond": "C-H", "radicals_formed": "OCSC[CH]c1ccccc1 + hydrogen atom ([H])", "bond_dissociation_enthalpy_kj_per_mol": 370}
{"bond": "C-S", "radicals_formed": "OC[S] + [CH2]Cc1ccccc1", "bond_dissociation_enthalpy_kj_per_mol": 316}
{"bond": "C-S", "radicals_formed": "[CH2]O + [S]CCc1ccccc1", "bond_dissociation_enthalpy_kj_per_mol": 305}
{"bond": "C-C", "radicals_formed": "[CH2]SCO + benzyl radical ([CH2]c1ccccc1)", "bond_dissociation_enthalpy_kj_per_mol": 301}

**C=Cc1ccc(OC)o1**

{"bond": "C-C", "radicals_formed": "vinyl radical ([CH]=C) + COc1cc[c]o1", "bond_dissociation_enthalpy_kj_per_mol": 534}
{"bond": "C-H", "radicals_formed": "C=Cc1c[c]c(OC)o1 + hydrogen atom ([H])", "bond_dissociation_enthalpy_kj_per_mol": 505}
{"bond": "C-H", "radicals_formed": "C=Cc1[c]cc(OC)o1 + hydrogen atom ([H])", "bond_dissociation_enthalpy_kj_per_mol": 500}
{"bond": "C-H", "radicals_formed": "[CH]=Cc1ccc(OC)o1 + hydrogen atom ([H])", "bond_dissociation_enthalpy_kj_per_mol": 472}
{"bond": "C-O", "radicals_formed": "C=Cc1cc[c]o1 + methoxy radical (C[O])", "bond_dissociation_enthalpy_kj_per_mol": 457}
{"bond": "C-H", "radicals_formed": "C=[C]c1ccc(OC)o1 + hydrogen atom ([H])", "bond_dissociation_enthalpy_kj_per_mol": 440}
{"bond": "C-H", "radicals_formed": "[CH2]Oc1ccc(C=C)o1 + hydrogen atom ([H])", "bond_dissociation_enthalpy_kj_per_mol": 414}
{"bond": "C-O", "radicals_formed": "C=Cc1ccc([O])o1 + methyl radical ([CH3])", "bond_dissociation_enthalpy_kj_per_mol": 171}

**NC(=O)COC(=O)C(O)C1CC1**

{"bond": "N-H", "radicals_formed": "[NH]C(=O)COC(=O)C(O)C1CC1 + hydrogen atom ([H])", "bond_dissociation_enthalpy_kj_per_mol": 474}
{"bond": "O-H", "radicals_formed": "NC(=O)COC(=O)C([O])C1CC1 + hydrogen atom ([H])", "bond_dissociation_enthalpy_kj_per_mol": 457}
{"bond": "C-H", "radicals_formed": "NC(=O)COC(=O)C(O)C1[CH]C1 + hydrogen atom ([H])", "bond_dissociation_enthalpy_kj_per_mol": 455}
{"bond": "C-H", "radicals_formed": "NC(=O)COC(=O)C(O)[C]1CC1 + hydrogen atom ([H])", "bond_dissociation_enthalpy_kj_per_mol": 452}
{"bond": "C-N", "radicals_formed": "amino radical ([NH2]) + O=[C]COC(=O)C(O)C1CC1", "bond_dissociation_enthalpy_kj_per_mol": 419}
{"bond": "C-O", "radicals_formed": "NC(=O)C[O] + O=[C]C(O)C1CC1", "bond_dissociation_enthalpy_kj_per_mol": 417}
{"bond": "C-H", "radicals_formed": "NC(=O)[CH]OC(=O)C(O)C1CC1 + hydrogen atom ([H])", "bond_dissociation_enthalpy_kj_per_mol": 392}
{"bond": "C-C", "radicals_formed": "NC(=O)CO[C]=O + O[CH]C1CC1", "bond_dissociation_enthalpy_kj_per_mol": 375}
{"bond": "C-O", "radicals_formed": "NC(=O)COC(=O)[CH]C1CC1 + hydroxyl radical ([OH])", "bond_dissociation_enthalpy_kj_per_mol": 361}
{"bond": "C-C", "radicals_formed": "N[C]=O + [CH2]OC(=O)C(O)C1CC1", "bond_dissociation_enthalpy_kj_per_mol": 360}
{"bond": "C-C", "radicals_formed": "NC(=O)COC(=O)[CH]O + [CH]1CC1", "bond_dissociation_enthalpy_kj_per_mol": 356}
{"bond": "C-H", "radicals_formed": "NC(=O)COC(=O)[C](O)C1CC1 + hydrogen atom ([H])", "bond_dissociation_enthalpy_kj_per_mol": 343}

**CC(=O)NCOc1cccc(F)c1**

{"bond": "C-F", "radicals_formed": "CC(=O)NCOc1c[c]ccc1 + fluorine atom ([F])", "bond_dissociation_enthalpy_kj_per_mol": 529}
{"bond": "C-H", "radicals_formed": "CC(=O)NCOc1[c]c(F)ccc1 + hydrogen atom ([H])", "bond_dissociation_enthalpy_kj_per_mol": 491}
{"bond": "C-H", "radicals_formed": "CC(=O)NCOc1cc[c]c(F)c1 + hydrogen atom ([H])", "bond_dissociation_enthalpy_kj_per_mol": 485}
{"bond": "C-H", "radicals_formed": "CC(=O)NCOc1[c]ccc(F)c1 + hydrogen atom ([H])", "bond_dissociation_enthalpy_kj_per_mol": 479}
{"bond": "C-H", "radicals_formed": "CC(=O)NCOc1c[c]cc(F)c1 + hydrogen atom ([H])", "bond_dissociation_enthalpy_kj_per_mol": 472}
{"bond": "N-H", "radicals_formed": "CC(=O)[N]COc1cccc(F)c1 + hydrogen atom ([H])", "bond_dissociation_enthalpy_kj_per_mol": 457}
{"bond": "C-O", "radicals_formed": "CC(=O)NC[O] + Fc1c[c]ccc1", "bond_dissociation_enthalpy_kj_per_mol": 428}
{"bond": "C-H", "radicals_formed": "[CH2]C(=O)NCOc1cccc(F)c1 + hydrogen atom ([H])", "bond_dissociation_enthalpy_kj_per_mol": 413}
{"bond": "C-N", "radicals_formed": "CC([NH])=O + [CH2]Oc1cccc(F)c1", "bond_dissociation_enthalpy_kj_per_mol": 405}
{"bond": "C-N", "radicals_formed": "acetyl radical (C[C]=O) + [NH]COc1cccc(F)c1", "bond_dissociation_enthalpy_kj_per_mol": 405}
{"bond": "C-H", "radicals_formed": "CC(=O)N[CH]Oc1cccc(F)c1 + hydrogen atom ([H])", "bond_dissociation_enthalpy_kj_per_mol": 401}
{"bond": "C-C", "radicals_formed": "methyl radical ([CH3]) + O=[C]NCOc1cccc(F)c1", "bond_dissociation_enthalpy_kj_per_mol": 375}
{"bond": "C-O", "radicals_formed": "[CH2]NC(C)=O + [O]c1cccc(F)c1", "bond_dissociation_enthalpy_kj_per_mol": 269}

**Nc1ccc(C=O)cn1**

{"bond": "C-H", "radicals_formed": "Nc1[c]cc(C=O)cn1 + hydrogen atom ([H])", "bond_dissociation_enthalpy_kj_per_mol": 474}
{"bond": "C-H", "radicals_formed": "Nc1c[c]c(C=O)cn1 + hydrogen atom ([H])", "bond_dissociation_enthalpy_kj_per_mol": 472}
{"bond": "C-H", "radicals_formed": "Nc1ccc(C=O)[c]n1 + hydrogen atom ([H])", "bond_dissociation_enthalpy_kj_per_mol": 457}
{"bond": "C-N", "radicals_formed": "amino radical ([NH2]) + O=Cc1cc[c]nc1", "bond_dissociation_enthalpy_kj_per_mol": 447}
{"bond": "C-C", "radicals_formed": "Nc1cc[c]cn1 + formyl radical ([CH]=O)", "bond_dissociation_enthalpy_kj_per_mol": 424}
{"bond": "N-H", "radicals_formed": "[NH]c1ccc(C=O)cn1 + hydrogen atom ([H])", "bond_dissociation_enthalpy_kj_per_mol": 403}
{"bond": "C-H", "radicals_formed": "Nc1ccc([C]=O)cn1 + hydrogen atom ([H])", "bond_dissociation_enthalpy_kj_per_mol": 376}

**C=C(C=Cc1ccc(F)cc1)C(N)=O**

{"bond": "C-F", "radicals_formed": "C=C(C=Cc1cc[c]cc1)C(N)=O + fluorine atom ([F])", "bond_dissociation_enthalpy_kj_per_mol": 530}
{"bond": "C-C", "radicals_formed": "[CH]=CC(=C)C(N)=O + Fc1cc[c]cc1", "bond_dissociation_enthalpy_kj_per_mol": 497}
{"bond": "C-H", "radicals_formed": "C=C(C=Cc1c[c]c(F)cc1)C(N)=O + hydrogen atom ([H])", "bond_dissociation_enthalpy_kj_per_mol": 481}
{"bond": "C-C", "radicals_formed": "C=[C]C(N)=O + [CH]=Cc1ccc(F)cc1", "bond_dissociation_enthalpy_kj_per_mol": 476}
{"bond": "C-H", "radicals_formed": "C=C(C=Cc1[c]cc(F)cc1)C(N)=O + hydrogen atom ([H])", "bond_dissociation_enthalpy_kj_per_mol": 469}
{"bond": "C-H", "radicals_formed": "[CH]=C(C=Cc1ccc(F)cc1)C(N)=O + hydrogen atom ([H])", "bond_dissociation_enthalpy_kj_per_mol": 469}
{"bond": "N-H", "radicals_formed": "C=C(C=Cc1ccc(F)cc1)C([NH])=O + hydrogen atom ([H])", "bond_dissociation_enthalpy_kj_per_mol": 465}
{"bond": "C-H", "radicals_formed": "C=C(C=[C]c1ccc(F)cc1)C(N)=O + hydrogen atom ([H])", "bond_dissociation_enthalpy_kj_per_mol": 435}
{"bond": "C-H", "radicals_formed": "C=C([C]=Cc1ccc(F)cc1)C(N)=O + hydrogen atom ([H])", "bond_dissociation_enthalpy_kj_per_mol": 416}
{"bond": "C-N", "radicals_formed": "C=C([C]=O)C=Cc1ccc(F)cc1 + amino radical ([NH2])", "bond_dissociation_enthalpy_kj_per_mol": 407}
{"bond": "C-C", "radicals_formed": "C=[C]C=Cc1ccc(F)cc1 + N[C]=O", "bond_dissociation_enthalpy_kj_per_mol": 347}